## Bond dissociation enthalpy by substituent, computed (isolated molecules, 298.15 K, machine-learned potential, ±0.5 kcal/mol)

substituent	molecule	product	bond dissociation enthalpy (kcal/mol)
dimethylamino	CN(C)c1nccc(F)n1	CN(C)c1n[c]cc(F)n1 + [H]	107.0
tert-butyl	CC(C)(C)c1nccc(F)n1	CC(C)(C)c1n[c]cc(F)n1 + [H]	107.1
dimethylphosphino	CP(C)c1nccc(F)n1	CP(C)c1n[c]cc(F)n1 + [H]	107.6
phenyl	Fc1ccnc(-c2ccccc2)n1	Fc1c[c]nc(-c2ccccc2)n1 + [H]	107.6
amino	Nc1nccc(F)n1	Nc1n[c]cc(F)n1 + [H]	107.9
vinyl	C=Cc1nccc(F)n1	C=Cc1n[c]cc(F)n1 + [H]	107.9
2-furyl	Fc1ccnc(-c2ccco2)n1	Fc1c[c]nc(-c2ccco2)n1 + [H]	107.9
benzyl	Fc1ccnc(Cc2ccccc2)n1	Fc1c[c]nc(Cc2ccccc2)n1 + [H]	107.9
methylthio	CSc1nccc(F)n1	CSc1n[c]cc(F)n1 + [H]	107.9
methoxycarbonyl	COC(=O)c1nccc(F)n1	COC(=O)c1n[c]cc(F)n1 + [H]	108.2
H	Fc1ccncn1	Fc1c[c]ncn1 + [H]	108.3
ethynyl	C#Cc1nccc(F)n1	C#Cc1n[c]cc(F)n1 + [H]	108.3
formyl	O=Cc1nccc(F)n1	O=Cc1n[c]cc(F)n1 + [H]	108.7
methylsulfinyl	CS(=O)c1nccc(F)n1	CS(=O)c1n[c]cc(F)n1 + [H]	108.7
bromo	Fc1ccnc(Br)n1	Fc1c[c]nc(Br)n1 + [H]	108.9
acetoxy	CC(=O)Oc1nccc(F)n1	CC(=O)Oc1n[c]cc(F)n1 + [H]	109.1
methylsulfonyl	CS(=O)(=O)c1nccc(F)n1	CS(=O)(=O)c1n[c]cc(F)n1 + [H]	109.3
trifluoromethyl	Fc1ccnc(C(F)(F)F)n1	Fc1c[c]nc(C(F)(F)F)n1 + [H]	109.3
fluoro	Fc1ccnc(F)n1	Fc1c[c]nc(F)n1 + [H]	109.5
nitro	O=[N+]([O-])c1nccc(F)n1	O=[N+]([O-])c1n[c]cc(F)n1 + [H]	109.7

substituent	molecule	product	bond dissociation enthalpy (kcal/mol)
cyano	CN(C)CC(=O)N(C)CC#N	CN(C)CC(=O)N(C)[CH]C#N + [H]	84.4
phenyl	CN(C)CC(=O)N(C)Cc1ccccc1	CN(C)CC(=O)N(C)[CH]c1ccccc1 + [H]	85.1
acetyl	CC(=O)CN(C)C(=O)CN(C)C	CC(=O)[CH]N(C)C(=O)CN(C)C + [H]	85.5
dihydroxyboryl	CN(C)CC(=O)N(C)CB(O)O	CN(C)CC(=O)N(C)[CH]B(O)O + [H]	87.4
amino	CN(C)CC(=O)N(C)CN	CN(C)CC(=O)N(C)[CH]N + [H]	90.3
carbamoyl	CN(C)CC(=O)N(C)CC(N)=O	CN(C)CC(=O)N(C)[CH]C(N)=O + [H]	90.4
cyclopropyl	CN(C)CC(=O)N(C)CC1CC1	CN(C)CC(=O)N(C)[CH]C1CC1 + [H]	92.0
H	CN(C)CC(=O)N(C)C	[CH2]N(C)C(=O)CN(C)C + [H]	92.5
hydroxy	CN(C)CC(=O)N(C)CO	CN(C)CC(=O)N(C)[CH]O + [H]	92.8
mercapto	CN(C)CC(=O)N(C)CS	CN(C)CC(=O)N(C)[CH]S + [H]	93.4
methyl	CCN(C)C(=O)CN(C)C	C[CH]N(C)C(=O)CN(C)C + [H]	93.4
aminomethyl	CN(C)CC(=O)N(C)CCN	CN(C)CC(=O)N(C)[CH]CN + [H]	93.4
ethyl	CCCN(C)C(=O)CN(C)C	CC[CH]N(C)C(=O)CN(C)C + [H]	94.2
carboxymethyl	CN(C)CC(=O)N(C)CCC(=O)O	CN(C)CC(=O)N(C)[CH]CC(=O)O + [H]	95.3
trifluoromethyl	CN(C)CC(=O)N(C)CC(F)(F)F	CN(C)CC(=O)N(C)[CH]C(F)(F)F + [H]	95.3
benzyl	CN(C)CC(=O)N(C)CCc1ccccc1	CN(C)CC(=O)N(C)[CH]Cc1ccccc1 + [H]	95.3
hydroxymethyl	CN(C)CC(=O)N(C)CCO	CN(C)CC(=O)N(C)[CH]CO + [H]	95.9
chloro	CN(C)CC(=O)N(C)CCl	CN(C)CC(=O)N(C)[CH]Cl + [H]	96.1
acetoxy	CC(=O)OCN(C)C(=O)CN(C)C	CC(=O)O[CH]N(C)C(=O)CN(C)C + [H]	96.8
fluoro	CN(C)CC(=O)N(C)CF	CN(C)CC(=O)N(C)[CH]F + [H]	98.7

substituent	molecule	product	bond dissociation enthalpy (kcal/mol)
dihydroxyboryl	C=CC(OC(=O)CB(O)O)Oc1ccccc1	C=[C]C(OC(=O)CB(O)O)Oc1ccccc1 + [H]	110.5
dimethylamino	C=CC(OC(=O)CN(C)C)Oc1ccccc1	C=[C]C(OC(=O)CN(C)C)Oc1ccccc1 + [H]	111.4
aminomethyl	C=CC(OC(=O)CCN)Oc1ccccc1	C=[C]C(OC(=O)CCN)Oc1ccccc1 + [H]	111.6
tert-butyl	C=CC(OC(=O)CC(C)(C)C)Oc1ccccc1	C=[C]C(OC(=O)CC(C)(C)C)Oc1ccccc1 + [H]	111.8
H	C=CC(OC(C)=O)Oc1ccccc1	C=[C]C(OC(C)=O)Oc1ccccc1 + [H]	111.8
nitro	C=CC(OC(=O)C[N+](=O)[O-])Oc1ccccc1	C=[C]C(OC(=O)C[N+](=O)[O-])Oc1ccccc1 + [H]	111.9
carbamoyl	C=CC(OC(=O)CC(N)=O)Oc1ccccc1	C=[C]C(OC(=O)CC(N)=O)Oc1ccccc1 + [H]	112.0